Geometry and vibrations of C[C@H](c1cc(Cl)n[nH]1)[C@@H](O)CS(N)(=O)=O, C7H12ClN3O3S, computed (gas phase, Å, at the energy minimum)

Vibrational wavenumbers, cm⁻¹: 29, 41, 57, 97, 124, 147, 158, 179, 212, 229, 239, 278, 279, 315, 355, 380, 420, 431, 472, 476, 537, 550, 560, 598, 620, 636, 687, 712, 742, 795, 802, 866, 920, 936, 980, 986, 1024, 1040, 1059, 1089, 1110, 1121, 1157, 1183, 1185, 1206, 1247, 1278, 1308, 1332, 1354, 1392, 1396, 1414, 1419, 1431, 1438, 1462, 1493, 1502, 1507, 1591, 1604, 3017, 3048, 3058, 3075, 3126, 3143, 3144, 3276, 3544, 3650, 3660, 3735
Zero-point energy: 131.0 kcal/mol
Entropy at 298.15 K (vibrations below 60 cm^-1 counted as 60): 521.3 J/(mol K)
Rotational constants (GHz): 0.854, 0.233, 0.206

27
C[C@H](c1cc(Cl)n[nH]1)[C@@H](O)CS(N)(=O)=O
H 0.30 -3.65 2.48
Cl 4.39 0.85 -2.61
H -1.87 0.50 0.95
H -0.04 2.00 0.46
H -1.78 1.51 -2.00
H 0.49 0.04 1.86
C 0.81 0.96 -1.14
H 2.50 2.27 -0.56
O -1.68 -2.62 1.33
H 0.66 -1.18 0.57
H -2.26 2.42 -0.57
H 0.31 -2.66 3.85
C -1.41 2.12 -1.18
S -0.90 -1.79 2.21
H -1.91 -1.49 -0.30
C 2.76 0.70 -2.13
N 0.79 -0.02 -2.07
O -1.52 -1.08 3.28
C -0.05 -0.63 1.19
C -0.39 1.35 -0.34
H 0.01 -0.63 -2.26
N 1.97 -0.21 -2.69
C -1.05 0.14 0.32
O -1.56 -0.69 -0.72
N 0.30 -2.70 2.84
H -0.95 3.02 -1.60
C 2.10 1.47 -1.15